**Isomers of C4H7NO2S, calculated (isolated molecules, 298.15 K, machine-learned potential, ±0.016 eV)**

| isomer | enthalpy above the lowest of these (eV) |
| --- | --- |
| CC(=O)OCC(N)=S | 0.000 |
| NC(=O)CSCC=O | 0.190 |
| CSC(O)(O)CC#N | 0.623 |
| C[S@@](=O)[C@H]1CC(=O)N1 | 1.507 |
| CS(=O)(=O)C=C=CN | 2.490 |
| CSC/C=C/[N+](=O)[O-] | 3.722 |
| C=CCSC[N+](=O)[O-] | 3.760 |
| O=N[C@@H](S)C[C@@H]1CO1 | 3.994 |